Calculated electron affinities of radicals (gas phase, 298.15 K, machine-learned potential, ±0.6 kcal/mol)

radical: anion | electron affinity (kcal/mol)
- CC1=NC2=C(CCC2)[N]1: Cc1nc2c([n-]1)CCC2 | 49.6
- [CH2]S(=O)(=O)c1cccc(C=CCS)c1: [CH2-]S(=O)(=O)c1cccc(C=CCS)c1 | 57.2
- CS(=O)(=O)c1cccc(C=CC[S])c1: CS(=O)(=O)c1cccc(C=CC[S-])c1 | 58.9